Calculated bond lengths and angles (isolated molecules, atoms numbered as in the SMILES, hydrogens last)

**CN(C)[C@H](CC(=O)O)C(=O)NCS**

bond: length (Å)
C1-N2: 1.454
N2-C3: 1.462
N2-C4: 1.455
C4-C5: 1.541
C5-C6: 1.519
C6=O7: 1.203
C6-O8: 1.338
C4-C9: 1.527
C9=O10: 1.232
C9-N11: 1.338
N11-C12: 1.438
C12-S13: 1.818

angle: value (degrees)
C1-N2-C3: 110.4
C1-N2-C4: 112.6
C3-N2-C4: 114.0
N2-C4-C5: 118.6
N2-C4-C9: 110.4
C5-C4-C9: 112.5
C4-C5-C6: 118.2
C5-C6-O7: 122.8
C5-C6-O8: 116.0
O7-C6-O8: 121.2
C4-C9-O10: 122.4
C4-C9-N11: 115.0
O10-C9-N11: 122.5
C9-N11-C12: 121.0

**CS(=O)(=O)C/C(=N/O)C(=O)O**

bond: length (Å)
C1-S2: 1.764
S2=O3: 1.435
S2=O4: 1.431
S2-C5: 1.793
C5-C6: 1.493
C6=N7: 1.293
N7-O8: 1.351
C6-C9: 1.482
C9=O10: 1.215
C9-O11: 1.330

angle: value (degrees)
C1-S2-O3: 108.1
C1-S2-O4: 108.6
C1-S2-C5: 103.5
O3-S2-O4: 120.5
O3-S2-C5: 107.5
O4-S2-C5: 107.4
S2-C5-C6: 111.0
C5-C6-N7: 116.0
C5-C6-C9: 120.4
N7-C6-C9: 123.6
C6-N7-O8: 119.4
C6-C9-O10: 123.6
C6-C9-O11: 113.2
O10-C9-O11: 123.2

**COC(CC(F)F)(OC)c1cccs1**

bond: length (Å)
C1-O2: 1.422
O2-C3: 1.408
C3-C4: 1.530
C4-C5: 1.506
C5-F6: 1.362
C5-F7: 1.361
C3-O8: 1.403
O8-C9: 1.421
C3-C10: 1.510
C10:C11: 1.368
C11:C12: 1.420
C12:C13: 1.367
C13:S14: 1.710
S14:C10: 1.715

angle: value (degrees)
C1-O2-C3: 114.4
O2-C3-C4: 103.7
O2-C3-O8: 112.0
O2-C3-C10: 111.5
C4-C3-O8: 113.7
C4-C3-C10: 110.9
O8-C3-C10: 105.2
C3-C4-C5: 114.4
C4-C5-F6: 109.0
C4-C5-F7: 111.0
F6-C5-F7: 106.5
C3-O8-C9: 115.6
C3-C10-C11: 126.7
C3-C10-S14: 121.9

**CC(C)(C)[C@H]1CCC[C@H](C#N)O1**

bond: length (Å)
C1-C2: 1.529
C2-C3: 1.527
C2-C4: 1.528
C2-C5: 1.534
C5-C6: 1.522
C6-C7: 1.527
C7-C8: 1.522
C8-C9: 1.526
C9-C10: 1.484
C10#N11: 1.156
C9-O12: 1.407
O12-C5: 1.436

angle: value (degrees)
C1-C2-C3: 109.3
C1-C2-C4: 108.7
C1-C2-C5: 108.4
C3-C2-C4: 109.7
C3-C2-C5: 111.6
C4-C2-C5: 109.1
C2-C5-C6: 116.3
C2-C5-O12: 106.8
C6-C5-O12: 109.7
C5-C6-C7: 110.2
C6-C7-C8: 109.9
C7-C8-C9: 110.0
C8-C9-C10: 110.5
C8-C9-O12: 111.9

**CC(C)(C)[C@H]1CCC[C@@H](C#N)O1**

bond: length (Å)
C1-C2: 1.529
C2-C3: 1.528
C2-C4: 1.528
C2-C5: 1.534
C5-C6: 1.522
C6-C7: 1.526
C7-C8: 1.522
C8-C9: 1.525
C9-C10: 1.470
C10#N11: 1.156
C9-O12: 1.410
O12-C5: 1.432

angle: value (degrees)
C1-C2-C3: 108.8
C1-C2-C4: 109.2
C1-C2-C5: 108.5
C3-C2-C4: 109.8
C3-C2-C5: 109.2
C4-C2-C5: 111.4
C2-C5-C6: 116.2
C2-C5-O12: 107.1
C6-C5-O12: 109.6
C5-C6-C7: 110.3
C6-C7-C8: 110.4
C7-C8-C9: 108.7
C8-C9-C10: 111.3
C8-C9-O12: 111.6

**CC(=O)N[C@H](/N=N/c1cnc[nH]1)[Si](C)(C)c1ccc(C(=O)O)cn1**

bond: length (Å)
C1-C2: 1.507
C2=O3: 1.221
C2-N4: 1.358
N4-C5: 1.440
C5-N6: 1.434
N6=N7: 1.258
N7-C8: 1.390
C8:C9: 1.373
C9:N10: 1.369
N10:C11: 1.319
C11:N12: 1.352
C5-Si13: 1.927
Si13-C14: 1.858
Si13-C15: 1.857
Si13-C16: 1.894
C16:C17: 1.396
C17:C18: 1.390
C18:C19: 1.387
C19-C20: 1.482
C20=O21: 1.204
C20-O22: 1.347
C19:C23: 1.396
C23:N24: 1.330
N12:C8: 1.373
N24:C16: 1.358

angle: value (degrees)
C1-C2-O3: 122.5
C1-C2-N4: 115.7
O3-C2-N4: 121.8
C2-N4-C5: 121.1
N4-C5-N6: 114.3
N4-C5-Si13: 113.9
N6-C5-Si13: 100.2
C5-N6-N7: 115.7
N6-N7-C8: 111.3
N7-C8-C9: 131.1
N7-C8-N12: 122.7
C9-C8-N12: 106.2
C8-C9-N10: 109.9
C9-N10-C11: 105.1